Reaction enthalpies from bond strengths, computed (isolated molecules, 298.15 K, bond dissociation enthalpies in kJ/mol, from a machine-learned potential, ±2 kJ/mol)

NNC1CC(N)(CO)C1 + [H][H] → O + CC1(N)CC(NN)C1; broken O-C in NNC1CC(N)(CO)C1 405, H-H in [H][H] 435; formed O-H in O 496, C-H in CC1(N)CC(NN)C1 426; ΔH 840 - 922 = -82 kJ/mol